# Conformers, computed (gas phase, atoms numbered as in the SMILES, hydrogens last, ±0.1 kcal/mol)

## CC(=O)N1CC[C@@H]2[C@H](/C=C/CN(C)[C@@H]3CS[C@@H](C#N)O3)CCC[C@@H]21

conformer: shape | relative energy (kcal/mol)
- 1: C1-C2-N4-C5 2°; C7-C8-C9-C10 111°; C9-C10-C11-N12 11°; C10-C11-N12-C13 82°; C11-N12-C14-C15 64°; C6 on C7 axial; C9 on C8 equatorial; N4 on C24 equatorial | 0.00
- 2: C1-C2-N4-C5 1°; C7-C8-C9-C10 111°; C9-C10-C11-N12 131°; C10-C11-N12-C13 138°; C11-N12-C14-C15 58°; C6 on C7 axial; C9 on C8 equatorial; N4 on C24 equatorial | 0.36
- 3: C1-C2-N4-C5 1°; C7-C8-C9-C10 -128°; C9-C10-C11-N12 -99°; C10-C11-N12-C13 163°; C11-N12-C14-C15 -178°; C6 on C7 axial; C9 on C8 equatorial; N4 on C24 equatorial | 2.79
- 4: C1-C2-N4-C5 1°; C7-C8-C9-C10 -124°; C9-C10-C11-N12 116°; C10-C11-N12-C13 76°; C11-N12-C14-C15 -175°; C6 on C7 axial; C9 on C8 equatorial; N4 on C24 equatorial | 3.78
- 5: C1-C2-N4-C5 1°; C7-C8-C9-C10 -123°; C9-C10-C11-N12 113°; C10-C11-N12-C13 59°; C11-N12-C14-C15 -179°; C6 on C7 axial; C9 on C8 equatorial; N4 on C24 equatorial | 3.92

## CC(=O)N1CC[C@@H]2[C@H](/C=C/CN(C)[C@@H]3CS[C@H](C#N)O3)CCC[C@H]21

- 1: C1-C2-N4-C5 -25°; C7-C8-C9-C10 -142°; C9-C10-C11-N12 -10°; C10-C11-N12-C13 77°; C11-N12-C14-C15 -144°; C6 on C7 equatorial; C9 on C8 axial; N4 on C24 equatorial | 0.00
- 2: C1-C2-N4-C5 -14°; C7-C8-C9-C10 122°; C9-C10-C11-N12 137°; C10-C11-N12-C13 150°; C11-N12-C14-C15 65° | 4.84
- 3: C1-C2-N4-C5 -20°; C7-C8-C9-C10 120°; C9-C10-C11-N12 -9°; C10-C11-N12-C13 -82°; C11-N12-C14-C15 54°; C6 on C7 equatorial; C9 on C8 axial; N4 on C24 equatorial | 5.82
- 4: C1-C2-N4-C5 -14°; C7-C8-C9-C10 110°; C9-C10-C11-N12 101°; C10-C11-N12-C13 -78°; C11-N12-C14-C15 49° | 7.41
- 5: C1-C2-N4-C5 -15°; C7-C8-C9-C10 -121°; C9-C10-C11-N12 124°; C10-C11-N12-C13 -69°; C11-N12-C14-C15 -165° | 8.05

## Oc1ncc(CCc2cncc3scnc23)cc1C[C@@H](O)C(F)F

- 1: H25-O1-C2-N3 -1°; C4-C5-C6-C7 89°; C5-C6-C7-C8 62°; C6-C7-C8-C9 -94°; C17-C18-C19-C20 58°; hydrogen bond O21-H···N10 1.97 Å | 0.00
- 2: H25-O1-C2-N3 -1°; C4-C5-C6-C7 119°; C5-C6-C7-C8 -40°; C6-C7-C8-C9 109°; C17-C18-C19-C20 67°; hydrogen bond O21-H···N10 2.05 Å | 3.13
- 3: H25-O1-C2-N3 1°; C4-C5-C6-C7 114°; C5-C6-C7-C8 -48°; C6-C7-C8-C9 107°; C17-C18-C19-C20 109° | 3.20
- 4: H25-O1-C2-N3 1°; C4-C5-C6-C7 -113°; C5-C6-C7-C8 53°; C6-C7-C8-C9 77°; C17-C18-C19-C20 106° | 4.71
- 5: H25-O1-C2-N3 -1°; C4-C5-C6-C7 -96°; C5-C6-C7-C8 178°; C6-C7-C8-C9 105°; C17-C18-C19-C20 -101° | 6.02